Distorted molecules: computed positions (Å) and forces (eV/Å, ±0.009); atoms in the order of the SMILES, hydrogens last

## C#C[C@@H]1C(=O)NC(=O)[C@@H]1[SiH3]

Energy above the relaxed shape: 8.395 eV

atom,x (Å),y (Å),z (Å),Fx (eV/Å),Fy (eV/Å),Fz (eV/Å)
C1,2.962,0.783,0.255,-16.816,1.888,-2.770
C2,1.434,0.963,0.242,13.263,-1.970,1.703
C3,-0.001,1.194,0.147,3.333,-6.434,-1.621
C4,-0.669,0.866,1.451,-1.365,5.324,-0.429
O5,-0.498,1.641,2.376,0.001,-1.809,0.702
N6,-1.786,0.147,1.122,4.393,0.929,-1.002
C7,-1.718,-0.238,-0.187,-12.923,-8.368,3.086
O8,-2.889,-1.154,-0.374,5.830,4.765,-0.538
C9,-0.594,-0.100,-0.875,5.671,3.305,-2.609
Si10,0.622,-1.676,-0.981,-1.168,1.480,-1.091
H11,3.823,0.703,0.704,4.347,-0.408,2.306
H12,0.164,1.941,-0.512,-1.956,3.969,-1.254
H13,-2.517,0.208,1.736,-2.547,-0.711,1.190
H14,-0.701,0.325,-1.926,-0.058,-0.758,1.302
H15,-0.413,-2.463,-1.680,0.569,-0.397,-0.328
H16,0.751,-2.165,0.338,0.351,-0.393,1.119
H17,1.926,-1.272,-1.649,-0.924,-0.415,0.234

Bond to hydrogen, length, relaxed length, force on H away from its neighbour:
C1–H11 0.974 1.062 4.938
C3–H12 1.010 1.093 3.435
N6–H13 0.957 1.006 2.665
C9–H14 1.139 1.089 -1.479
Si10–H15 1.476 1.471 -0.032
Si10–H16 1.413 1.474 1.213
Si10–H17 1.520 1.471 -1.006

## COC/C=C/N(C)Cc1ccncc1

Energy above the relaxed shape: 0.491 eV

atom,x (Å),y (Å),z (Å),Fx (eV/Å),Fy (eV/Å),Fz (eV/Å)
C1,-2.463,-2.082,-1.517,-0.049,0.049,-0.012
O2,-2.043,-3.281,-0.910,0.462,0.004,-0.110
C3,-0.632,-3.346,-0.749,1.023,0.383,-2.673
C4,-0.093,-2.357,0.232,0.096,0.043,-0.282
C5,0.792,-1.416,-0.137,0.035,0.045,0.027
N6,1.443,-0.517,0.679,0.000,0.021,0.006
C7,1.061,-0.464,2.071,0.004,-0.006,-0.003
C8,1.921,0.716,0.095,-0.033,-0.012,0.024
C9,0.914,1.846,0.067,0.007,-0.003,-0.005
C10,1.322,3.168,0.209,0.009,-0.012,0.006
C11,0.373,4.182,0.158,0.021,-0.006,-0.006
N12,-0.933,3.967,-0.015,-0.010,0.013,0.005
C13,-1.318,2.695,-0.143,0.002,-0.037,-0.003
C14,-0.446,1.612,-0.112,-0.023,0.026,0.009
H15,-1.962,-1.932,-2.480,0.014,-0.034,0.030
H16,-3.533,-2.166,-1.681,-0.015,-0.004,0.011
H17,-2.264,-1.214,-0.883,0.009,0.000,-0.001
H18,-0.443,-4.368,-0.422,0.067,0.044,-0.207
H19,-0.045,-3.176,-1.916,-1.587,-0.470,3.230
H20,-0.433,-2.440,1.257,-0.026,-0.036,-0.026
H21,1.086,-1.348,-1.179,-0.018,-0.017,0.001
H22,1.722,0.225,2.593,0.000,-0.003,0.001
H23,1.167,-1.453,2.515,0.003,0.001,0.002
H24,0.027,-0.130,2.212,-0.007,0.001,0.001
H25,2.801,1.049,0.647,0.021,0.001,0.011
H26,2.247,0.498,-0.923,0.005,0.000,-0.026
H27,2.365,3.411,0.364,-0.011,0.002,-0.002
H28,0.675,5.215,0.267,-0.003,0.007,0.000
H29,-2.380,2.532,-0.276,0.007,0.004,-0.003
H30,-0.828,0.606,-0.215,0.001,-0.003,-0.005

Bond to hydrogen, length, relaxed length, force on H away from its neighbour:
C1–H15 1.096 1.096 -0.025
C1–H16 1.086 1.086 0.013
C1–H17 1.093 1.093 0.001
C3–H18 1.090 1.090 -0.092
C3–H19 1.317 1.098 -3.629
C4–H20 1.083 1.083 -0.014
C5–H21 1.085 1.085 -0.007
C7–H22 1.088 1.088 -0.001
C7–H23 1.089 1.089 0.000
C7–H24 1.096 1.096 0.007
C8–H25 1.091 1.091 0.023
C8–H26 1.091 1.091 0.026
C10–H27 1.082 1.082 -0.010
C11–H28 1.082 1.082 0.006
C13–H29 1.083 1.083 -0.007
C14–H30 1.081 1.081 0.003